## Electron affinities of radicals (computed, isolated molecules, 298.15 K, ±0.5 kcal/mol)

{"radical": "Cc1cccc(C[CH]C(N)=O)c1", "anion": "Cc1cccc(C[CH-]C(N)=O)c1", "electron_affinity_kcal_per_mol": 38.3}
{"radical": "Cc1cccc(CCC([NH])=O)c1", "anion": "Cc1cccc(CCC([NH-])=O)c1", "electron_affinity_kcal_per_mol": 68.5}